**Conformers (computed, gas phase, atoms numbered as in the SMILES, hydrogens last, from a machine-learned potential, ±0.4 kJ/mol)**

COC(=O)CNC(=O)[C@@H](N)c1ccc(N)cc1:

{"conformer": "1", "shape": "C1-O2-C3-O4 0°; O2-C3-C5-N6 -180°; C3-C5-N6-C7 -173°; C5-N6-C7-O8 1°; N6-C7-C9-N10 -23°", "energy_above_the_lowest_kj_per_mol": 0.0}
{"conformer": "2", "shape": "C1-O2-C3-O4 0°; O2-C3-C5-N6 -180°; C3-C5-N6-C7 -176°; C5-N6-C7-O8 -2°; N6-C7-C9-N10 -149°", "energy_above_the_lowest_kj_per_mol": 0.6}
{"conformer": "3", "shape": "C1-O2-C3-O4 4°; O2-C3-C5-N6 9°; C3-C5-N6-C7 68°; C5-N6-C7-O8 16°; N6-C7-C9-N10 -26°", "energy_above_the_lowest_kj_per_mol": 1.1}
{"conformer": "4", "shape": "C1-O2-C3-O4 -1°; O2-C3-C5-N6 -171°; C3-C5-N6-C7 69°; C5-N6-C7-O8 14°; N6-C7-C9-N10 14°; hydrogen bond N6-H···N10 2.11 Å", "energy_above_the_lowest_kj_per_mol": 3.6}
{"conformer": "5", "shape": "C1-O2-C3-O4 -2°; O2-C3-C5-N6 -11°; C3-C5-N6-C7 -73°; C5-N6-C7-O8 -10°; N6-C7-C9-N10 -155°", "energy_above_the_lowest_kj_per_mol": 6.8}

Sc1nnc2c(n1)CCCC2:

{"conformer": "1", "shape": "H12-S1-C2-N3 0°", "energy_above_the_lowest_kj_per_mol": 0.0}
{"conformer": "2", "shape": "H12-S1-C2-N3 180°", "energy_above_the_lowest_kj_per_mol": 2.1}
{"conformer": "3", "shape": "H12-S1-C2-N3 1°", "energy_above_the_lowest_kj_per_mol": 13.5}
{"conformer": "4", "shape": "H12-S1-C2-N3 -180°", "energy_above_the_lowest_kj_per_mol": 15.6}

CC#CCC(=O)O/N=C/P(C)C:

{"conformer": "1", "shape": "C3-C4-C5-O6 -112°; C4-C5-O7-N8 6°; C5-O7-N8-C9 -168°; N8-C9-P10-C11 -17°", "energy_above_the_lowest_kj_per_mol": 0.0}
{"conformer": "2", "shape": "C3-C4-C5-O6 111°; C4-C5-O7-N8 -4°; C5-O7-N8-C9 171°; N8-C9-P10-C11 121°", "energy_above_the_lowest_kj_per_mol": 0.1}
{"conformer": "3", "shape": "C3-C4-C5-O6 0°; C4-C5-O7-N8 179°; C5-O7-N8-C9 178°; N8-C9-P10-C11 -18°", "energy_above_the_lowest_kj_per_mol": 1.3}
{"conformer": "4", "shape": "C3-C4-C5-O6 -125°; C4-C5-O7-N8 178°; C5-O7-N8-C9 174°; N8-C9-P10-C11 121°", "energy_above_the_lowest_kj_per_mol": 1.4}
{"conformer": "5", "shape": "C3-C4-C5-O6 141°; C4-C5-O7-N8 -176°; C5-O7-N8-C9 -175°; N8-C9-P10-C11 122°", "energy_above_the_lowest_kj_per_mol": 1.9}

CC#CCC(=O)O/N=C\P(C)C:

{"conformer": "1", "shape": "C3-C4-C5-O6 134°; C4-C5-O7-N8 -177°; C5-O7-N8-C9 -179°; N8-C9-P10-C11 166°", "energy_above_the_lowest_kj_per_mol": 0.0}
{"conformer": "2", "shape": "C3-C4-C5-O6 157°; C4-C5-O7-N8 -174°; C5-O7-N8-C9 -175°; N8-C9-P10-C11 166°", "energy_above_the_lowest_kj_per_mol": 0.7}
{"conformer": "3", "shape": "C3-C4-C5-O6 1°; C4-C5-O7-N8 -2°; C5-O7-N8-C9 177°; N8-C9-P10-C11 164°", "energy_above_the_lowest_kj_per_mol": 2.3}
{"conformer": "4", "shape": "C3-C4-C5-O6 107°; C4-C5-O7-N8 -5°; C5-O7-N8-C9 174°; N8-C9-P10-C11 -162°", "energy_above_the_lowest_kj_per_mol": 3.2}
{"conformer": "5", "shape": "C3-C4-C5-O6 -108°; C4-C5-O7-N8 9°; C5-O7-N8-C9 -165°; N8-C9-P10-C11 57°", "energy_above_the_lowest_kj_per_mol": 3.3}

C[C@@H](CP(C)C)OC(=O)CCN:

{"conformer": "1", "shape": "C1-C2-C3-P4 -73°; C2-C3-P4-C5 -78°; C1-C2-O7-C8 158°; C2-O7-C8-O9 0°; O7-C8-C10-C11 178°", "energy_above_the_lowest_kj_per_mol": 0.0}
{"conformer": "2", "shape": "C1-C2-C3-P4 -69°; C2-C3-P4-C5 -77°; C1-C2-O7-C8 82°; C2-O7-C8-O9 0°; O7-C8-C10-C11 -174°", "energy_above_the_lowest_kj_per_mol": 2.2}
{"conformer": "3", "shape": "C1-C2-C3-P4 63°; C2-C3-P4-C5 -170°; C1-C2-O7-C8 81°; C2-O7-C8-O9 0°; O7-C8-C10-C11 -174°", "energy_above_the_lowest_kj_per_mol": 3.3}
{"conformer": "4", "shape": "C1-C2-C3-P4 -162°; C2-C3-P4-C5 62°; C1-C2-O7-C8 86°; C2-O7-C8-O9 0°; O7-C8-C10-C11 -176°", "energy_above_the_lowest_kj_per_mol": 5.1}
{"conformer": "5", "shape": "C1-C2-C3-P4 -74°; C2-C3-P4-C5 -78°; C1-C2-O7-C8 157°; C2-O7-C8-O9 0°; O7-C8-C10-C11 -175°", "energy_above_the_lowest_kj_per_mol": 7.2}

C#CC[C@@]1(Br)C[C@]1(N)F:

{"conformer": "1", "shape": "C2-C3-C4-Br5 68°; C6-C7-N8-H15 153°", "energy_above_the_lowest_kj_per_mol": 0.0}
{"conformer": "2", "shape": "C2-C3-C4-Br5 -69°; C6-C7-N8-H15 161°", "energy_above_the_lowest_kj_per_mol": 2.7}